## Conformers (calculated, isolated molecules, atoms numbered as in the SMILES, hydrogens last, from a machine-learned potential, ±0.4 kJ/mol)

### Cc1ccc(/C=N\C(=O)CCCO)cc1

conformer: shape | ΔE (kJ/mol)
1: C4-C5-C6-N7 -177°; C6-N7-C8-O9 -94°; N7-C8-C10-C11 171°; C8-C10-C11-C12 82°; C10-C11-C12-O13 -54°; hydrogen bond O13-H···O9 2.01 Å | 0.00
2: C4-C5-C6-N7 -14°; C6-N7-C8-O9 90°; N7-C8-C10-C11 120°; C8-C10-C11-C12 68°; C10-C11-C12-O13 -74°; hydrogen bond O13-H···O9 1.89 Å | 6.44
3: C4-C5-C6-N7 142°; C6-N7-C8-O9 102°; N7-C8-C10-C11 171°; C8-C10-C11-C12 -69°; C10-C11-C12-O13 -60° | 6.46
4: C4-C5-C6-N7 -165°; C6-N7-C8-O9 -98°; N7-C8-C10-C11 87°; C8-C10-C11-C12 49°; C10-C11-C12-O13 50°; hydrogen bond O13-H···O9 2.11 Å | 7.08
5: C4-C5-C6-N7 -22°; C6-N7-C8-O9 101°; N7-C8-C10-C11 179°; C8-C10-C11-C12 -72°; C10-C11-C12-O13 -176° | 12.27

### COc1cc2cccc(O)c2[nH]1

1: C1-O2-C3-C4 0°; C8-C9-O10-H20 0° | 0.00
2: C1-O2-C3-C4 0°; C8-C9-O10-H20 145° | 12.65

### CC(=O)O[C@@H]1CC[C@@H]([N+](=O)[O-])C1=O

1: C1-C2-O4-C5 179°; C2-O4-C5-C6 72°; C7-C8-N9-O10 -131° | 0.00
2: C1-C2-O4-C5 -180°; C2-O4-C5-C6 70°; C7-C8-N9-O10 67° | 0.10
3: C1-C2-O4-C5 -178°; C2-O4-C5-C6 -85°; C7-C8-N9-O10 -123° | 7.13
4: C1-C2-O4-C5 -174°; C2-O4-C5-C6 -154°; C7-C8-N9-O10 53° | 7.83
5: C1-C2-O4-C5 -179°; C2-O4-C5-C6 -85°; C7-C8-N9-O10 -103° | 11.13

### CC(=O)O[C@@H]1CC[C@H]([N+](=O)[O-])C1=O

1: C1-C2-O4-C5 -174°; C2-O4-C5-C6 -160°; C7-C8-N9-O10 143° | 0.00
2: C1-C2-O4-C5 -180°; C2-O4-C5-C6 -86°; C7-C8-N9-O10 142° | 1.87
3: C1-C2-O4-C5 179°; C2-O4-C5-C6 73°; C7-C8-N9-O10 -3° | 2.11
4: C1-C2-O4-C5 -179°; C2-O4-C5-C6 -85°; C7-C8-N9-O10 -44° | 5.92
5: C1-C2-O4-C5 -174°; C2-O4-C5-C6 -145°; C7-C8-N9-O10 -42° | 7.89

### C#C[C@@H]1CCC[C@@H](C(F)(F)F)O1

1: C6-C7-C8-F9 58°; C2 on C3 equatorial; C8 on C7 axial | 0.00
2: C6-C7-C8-F9 -57° | 8.30
3: C6-C7-C8-F9 176° | 9.95
4: C6-C7-C8-F9 63° | 10.27
5: C6-C7-C8-F9 178° | 15.82

### O/N=C/[C@@]1(Cl)CO1

1: H8-O1-N2-C3 -179°; N2-C3-C4-Cl5 -125° | 0.00
2: H8-O1-N2-C3 178°; N2-C3-C4-Cl5 145° | 6.09